# Molecules in contact (calculated, gas phase, best geometry found, against the relaxed molecules far apart, ±0.4 kJ/mol)

pair                interaction energy (kJ/mol)
CC(C)(N)O with C=C  -13.0

20
CC(C)(N)O and C=C, interaction energy -13.0 kJ/mol
C -0.70 -1.66 0.18
C -1.08 -0.39 -0.56
C -1.56 0.69 0.40
N -2.12 -0.68 -1.50
O 0.06 0.10 -1.28
H -0.37 -2.42 -0.54
H 0.12 -1.47 0.87
H -1.55 -2.05 0.74
H -0.77 0.95 1.11
H -2.43 0.34 0.96
H -1.83 1.58 -0.15
H -1.79 -1.36 -2.16
H -2.34 0.16 -2.03
H 0.75 0.32 -0.65
C 2.71 0.36 0.98
C 2.48 1.60 0.55
H 2.41 0.04 1.97
H 3.21 -0.37 0.36
H 2.79 1.92 -0.44
H 1.98 2.33 1.17